Deprotonation enthalpies (computed, gas phase, 298.15 K, from a machine-learned potential, ±0.5 kcal/mol):

NC(=O)CNC(=O)C(N)C(=O)O

ion formed: atom | deprotonation enthalpy (kcal/mol)
NC(=O)CNC(=O)C(N)C(=O)[O-]: O | 320.1
NC(=O)C[N-]C(=O)C(N)C(=O)O: N | 329.4
NC(=O)CNC(=O)[C-](N)C(=O)O: C | 331.7
[NH-]C(=O)CNC(=O)C(N)C(=O)O: N | 341.0
NC(=O)[CH-]NC(=O)C(N)C(=O)O: C | 359.5

NC(=O)CNC(=O)C(N)C(F)(F)F

NC(=O)C[N-]C(=O)C(N)C(F)(F)F: N | 336.9
NC(=O)CNC(=O)[C-](N)C(F)(F)F: C | 347.2
[NH-]C(=O)CNC(=O)C(N)C(F)(F)F: N | 348.0
[NH-]C(C(=O)NCC(N)=O)C(F)(F)F: N | 354.3
NC(=O)[CH-]NC(=O)C(N)C(F)(F)F: C | 356.7

NC(=O)CNC(=O)C(N)C(N)=O

NC(=O)C[N-]C(=O)C(N)C(N)=O: N | 337.1
[NH-]C(=O)C(N)C(=O)NCC(N)=O: N | 337.5
NC(=O)CNC(=O)[C-](N)C(N)=O: C | 340.1
[NH-]C(=O)CNC(=O)C(N)C(N)=O: N | 347.0
NC(=O)[CH-]NC(=O)C(N)C(N)=O: C | 358.7

NC(=O)CNC(=O)C(N)C1CC1

NC(=O)C[N-]C(=O)C(N)C1CC1: N | 347.8
[NH-]C(=O)CNC(=O)C(N)C1CC1: N | 349.7
NC(=O)[CH-]NC(=O)C(N)C1CC1: C | 363.8
NC(=O)CNC(=O)[C-](N)C1CC1: C | 364.6

NC(=O)CNC(=O)C(N)C=O

NC(=O)CNC(=O)[C-](N)C=O: C | 331.1
NC(=O)C[N-]C(=O)C(N)C=O: N | 340.4
[NH-]C(=O)CNC(=O)C(N)C=O: N | 348.9
NC(=O)[CH-]NC(=O)C(N)C=O: C | 361.4

NC(=O)CNC(=O)C(N)CCl

NC(=O)C[N-]C(=O)C(N)CCl: N | 341.6
[NH-]C(=O)CNC(=O)C(N)CCl: N | 348.1
NC(=O)[CH-]NC(=O)C(N)CCl: C | 361.4
[NH-]C(CCl)C(=O)NCC(N)=O: N | 365.6

NC(=O)CNC(=O)C(N)CO

NC(=O)C[N-]C(=O)C(N)CO: N | 341.1
[NH-]C(=O)CNC(=O)C(N)CO: N | 347.4
NC(=O)CNC(=O)[C-](N)CO: C | 357.8
[NH-]C(CO)C(=O)NCC(N)=O: N | 357.9
NC(=O)[CH-]NC(=O)C(N)CO: C | 360.2

NC(=O)CNC(=O)C(N)Cc1ccccc1

NC(=O)C[N-]C(=O)C(N)Cc1ccccc1: N | 344.8
[NH-]C(=O)CNC(=O)C(N)Cc1ccccc1: N | 349.8
NC(=O)CNC(=O)[C-](N)Cc1ccccc1: C | 360.1
NC(=O)[CH-]NC(=O)C(N)Cc1ccccc1: C | 363.4